Relaxed molecules, computed positions (Å). Atoms in the order of the SMILES, hydrogens last

OCC/C=N/CO:

Positions:
O1 1.310 1.715 -0.927
C2 0.034 2.025 -0.405
C3 -0.217 1.356 0.936
C4 -0.217 -0.138 0.871
N5 0.116 -0.774 -0.177
C6 0.072 -2.222 -0.118
O7 -0.764 -2.727 -1.125
H8 1.293 0.763 -1.077
H9 0.000 3.105 -0.285
H10 -0.753 1.738 -1.106
H11 0.544 1.667 1.656
H12 -1.178 1.681 1.343
H13 -0.517 -0.674 1.779
H14 -0.339 -2.584 0.827
H15 1.095 -2.588 -0.230
H16 -0.477 -2.343 -1.957

Double bond: C4=N5

C4=N5 E: C3 and C6 on opposite sides

O=C(O)CCOCc1ccc(C(F)(F)F)cc1:

Positions:
O1 -4.184 2.104 -0.470
C2 -3.574 2.078 -1.506
O3 -4.179 2.098 -2.709
C4 -2.073 2.063 -1.629
C5 -1.441 1.304 -0.489
O6 -1.780 -0.059 -0.661
C7 -1.427 -0.851 0.453
C8 0.066 -0.979 0.628
C9 0.659 -0.804 1.873
C10 2.036 -0.937 2.029
C11 2.823 -1.237 0.926
C12 4.312 -1.327 1.065
F13 4.833 -2.256 0.255
F14 4.909 -0.166 0.753
F15 4.685 -1.631 2.312
C16 2.242 -1.406 -0.329
C17 0.869 -1.281 -0.473
H18 -5.128 2.140 -2.533
H19 -1.786 1.633 -2.586
H20 -1.738 3.102 -1.615
H21 -1.833 1.668 0.466
H22 -0.355 1.436 -0.498
H23 -1.874 -0.442 1.365
H24 -1.868 -1.830 0.268
H25 0.045 -0.562 2.730
H26 2.492 -0.803 2.998
H27 2.862 -1.644 -1.182
H28 0.410 -1.407 -1.443

Double bond: O1=C2
Aromatic bonds: C8:C9, C8:C17, C9:C10, C10:C11, C11:C16, C16:C17